**Reaction thermochemistry, computed (gas phase, 298.15 K, ±0.03 eV)**

| reaction | type | heat of reaction (eV) | Gibbs energy of reaction (eV) |
| --- | --- | --- | --- |
| NNC1OCNC1C=O + water (O) = NNC1OCNC1C(O)O | hydration of the carbonyl group | -0.374 | 0.131 |
| NNC1OCNC1C=O + methylamine (CN) = CN=CC1NCOC1NN + water (O) | imine formation with methylamine | -0.248 | -0.181 |
| NNC1OCNC1C=O + hydrogen cyanide (C#N) = N#CC(O)C1NCOC1NN | addition of hydrogen cyanide to the carbonyl group | -0.668 | -0.132 |
| NNC1OCNC1C=O + chlorine (ClCl) = NNC1OCNC1(Cl)C=O + hydrogen chloride (Cl) | chlorination of a saturated carbon | -1.229 | -1.210 |